Tautomeric equilibria, calculated (gas phase, 298.15 K, ±1.7 kJ/mol):

tautomer A: tautomer B; ΔH (A to B) (kJ/mol); ΔG (A to B) (kJ/mol)
- CSc1cncc(O)c1: CSC1=CN=CC(=O)C1; 84; 80